Gate cut from silver chloride, Ag12Cl12, calculated

Root-mean-square spreads of the atoms along three axes (Å): as cut 7.0 × 2.7 × 0.0, relaxed 3.3 × 2.0 × 1.7

Energy released: 8.1 eV, ±2%

As cut (Å):
Ag (-10.80, -0.00, 5.40); Cl (-10.82, 0.01, 8.09); Cl (-8.13, -0.03, 0.02); Ag (-8.10, 0.02, 2.69); Cl (-8.06, 0.01, 5.40); Ag (-8.10, -0.04, 8.12); Ag (-5.40, -0.01, 5.40); Cl (-5.37, 0.01, 8.08); Cl (-2.68, 0.01, 5.43); Ag (-2.73, -0.00, 8.10); Ag (0.01, -0.01, 5.43); Cl (0.01, 0.02, 8.11); Cl (2.68, -0.02, 5.39); Ag (2.69, -0.00, 8.10); Ag (5.38, 0.01, 0.02); Cl (5.40, 0.01, 2.72); Ag (5.37, -0.02, 5.42); Cl (5.38, -0.00, 8.13); Cl (8.09, 0.02, -0.00); Ag (8.11, -0.01, 2.68); Cl (8.10, 0.01, 5.40); Ag (8.11, -0.02, 8.13); Ag (10.79, 0.03, 5.38); Cl (10.80, -0.02, 8.12)

Relaxed (Å):
Ag -4.40 2.21 4.64
Cl -4.69 3.01 6.84
Cl -2.00 -2.49 3.83
Ag -3.07 -0.43 3.22
Cl -4.29 1.42 2.43
Ag -3.72 0.96 7.47
Ag -2.48 -1.81 6.07
Cl -2.90 -1.12 8.29
Cl -1.38 0.98 5.38
Ag -0.30 0.02 7.35
Ag 0.13 -0.98 4.43
Cl 0.98 -1.36 8.91
Cl 1.77 -3.08 4.57
Ag 1.78 -2.11 6.75
Ag 3.41 -1.94 3.20
Cl 1.86 0.55 3.31
Ag 1.73 1.66 5.42
Cl 1.44 2.45 7.66
Cl 5.10 -1.26 1.67
Ag 4.90 0.75 2.87
Cl 4.91 2.57 4.42
Ag 2.80 0.48 7.98
Ag 4.70 0.67 5.80
Cl 4.46 -1.18 7.25